# Conformers, computed (isolated molecules, atoms numbered as in the SMILES, hydrogens last, ±0.1 kcal/mol)

## CO[C@H]1CCC[C@]23OCSC[C@@H]2CC[C@]13C(N)=O

conformer,shape,relative energy (kcal/mol)
1,C1-O2-C3-C4 91°; C14-C15-C16-N17 128°; C15-C16-N17-H38 170°; O2 on C3 axial; O8 on C7 axial; C12 on C7 equatorial; C14 on C15 axial; C16 on C15 equatorial; C6 on C7 axial; C15 on C7 equatorial; C13 on C12 equatorial; hydrogen bond N17-H···O8 1.92 Å,0.00
2,C1-O2-C3-C4 172°; C14-C15-C16-N17 -149°; C15-C16-N17-H38 28°; hydrogen bond N17-H···O2 2.02 Å,4.50
3,C1-O2-C3-C4 -47°; C14-C15-C16-N17 140°; C15-C16-N17-H38 176°; O2 on C3 axial; O8 on C7 axial; C12 on C7 equatorial; C14 on C15 axial; C16 on C15 equatorial; C6 on C7 axial; C15 on C7 equatorial; C13 on C12 equatorial; hydrogen bond N17-H···O8 1.92 Å,5.02
4,C1-O2-C3-C4 80°; C14-C15-C16-N17 171°; C15-C16-N17-H38 -29°; hydrogen bond N17-H···O8 1.95 Å,6.39

## CO[C@H]1CCC[C@H]2[C@H]1CC[C@H]2C(C)(C)[C@](NO)(OC)[N+](=O)[O-]

conformer,shape,relative energy (kcal/mol)
1,C1-O2-C3-C4 75°; C10-C11-C12-C13 176°; C11-C12-C15-N16 48°; C12-C15-N16-O17 175°; C15-N16-O17-H47 -105°; O2 on C3 axial; C11 on C7 equatorial; C9 on C8 equatorial,0.00
2,C1-O2-C3-C4 134°; C10-C11-C12-C13 -38°; C11-C12-C15-N16 -54°; C12-C15-N16-O17 -71°; C15-N16-O17-H47 -124°; O2 on C3 axial; C11 on C7 equatorial; C9 on C8 equatorial,2.29
3,C1-O2-C3-C4 135°; C10-C11-C12-C13 -180°; C11-C12-C15-N16 56°; C12-C15-N16-O17 -71°; C15-N16-O17-H47 -122°; O2 on C3 axial; C11 on C7 equatorial; C9 on C8 equatorial,4.12
4,C1-O2-C3-C4 67°; C10-C11-C12-C13 68°; C11-C12-C15-N16 -46°; C12-C15-N16-O17 -170°; C15-N16-O17-H47 -101°,6.78
5,C1-O2-C3-C4 74°; C10-C11-C12-C13 -56°; C11-C12-C15-N16 39°; C12-C15-N16-O17 174°; C15-N16-O17-H47 -104°,6.89